**Effects of one substituent, calculated (isolated molecules, 298.15 K, ±0.5 kcal/mol)**

Bond dissociation enthalpy:

| substituent | molecule | product | bond dissociation enthalpy (kcal/mol) |
| --- | --- | --- | --- |
| amino | Nc1nccc(F)n1 | Nc1nc[c]c(F)n1 + [H] | 117.8 |
| acetyl | CC(=O)c1nccc(F)n1 | CC(=O)c1nc[c]c(F)n1 + [H] | 116.6 |
| vinyl | C=Cc1nccc(F)n1 | C=Cc1nc[c]c(F)n1 + [H] | 116.7 |
| chloro | Fc1ccnc(Cl)n1 | Fc1[c]cnc(Cl)n1 + [H] | 117.5 |
| methoxycarbonyl | COC(=O)c1nccc(F)n1 | COC(=O)c1nc[c]c(F)n1 + [H] | 116.6 |

| substituent | molecule | product | bond dissociation enthalpy (kcal/mol) |
| --- | --- | --- | --- |
| methoxy | COc1ccc(CO)s1 | COc1[c]cc(CO)s1 + [H] | 116.2 |
| mercapto | OCc1ccc(S)s1 | OCc1c[c]c(S)s1 + [H] | 116.2 |
| H | OCc1cccs1 | OCc1c[c]cs1 + [H] | 115.5 |
| vinyl | C=Cc1ccc(CO)s1 | C=Cc1[c]cc(CO)s1 + [H] | 115.6 |
| formyl | O=Cc1ccc(CO)s1 | O=Cc1[c]cc(CO)s1 + [H] | 115.8 |

Oxime formation with NO:

| substituent | molecule | product | reaction enthalpy (kcal/mol) |
| --- | --- | --- | --- |
| aminomethyl | NCCC(=O)CCN | NCCC(CCN)=NO + O | -7.7 |
| isopropyl | CC(C)CC(=O)CCN | CC(C)CC(CCN)=NO + O | -8.8 |
| acetoxy | CC(=O)OCC(=O)CCN | CC(=O)OCC(CCN)=NO + O | -8.1 |
| ethyl | CCCC(=O)CCN | CCCC(CCN)=NO + O | -9.4 |
| bromo | NCCC(=O)CBr | NCCC(CBr)=NO + O | -11.8 |